# Conformers (calculated, isolated molecules, atoms numbered as in the SMILES, hydrogens last, machine-learned potential, ±0.4 kJ/mol)

## O=S(=O)(c1c[nH]cn1)c1ccnc2c1NCCC2

conformer	shape	ΔE (kJ/mol)
1	O1-S2-C4-C5 -6°; O1-S2-C9-C10 12°; hydrogen bond N15-H···O3 2.11 Å	0.00
2	O1-S2-C4-C5 -8°; O1-S2-C9-C10 13°; hydrogen bond N15-H···O3 2.05 Å	0.05
3	O1-S2-C4-C5 -129°; O1-S2-C9-C10 -14°; hydrogen bond N15-H···O3 2.00 Å	0.59

## CS[C@H]1CCCC[C@H]1C=O

conformer	shape	ΔE (kJ/mol)
1	C1-S2-C3-C4 74°; C7-C8-C9-O10 -13°; S2 on C3 axial; C9 on C8 equatorial	0.00
2	C1-S2-C3-C4 127°; C7-C8-C9-O10 174°; S2 on C3 axial; C9 on C8 equatorial	1.33
3	C1-S2-C3-C4 72°; C7-C8-C9-O10 -8°; S2 on C3 equatorial; C9 on C8 axial	2.72
4	C1-S2-C3-C4 177°; C7-C8-C9-O10 -91°; S2 on C3 equatorial; C9 on C8 axial	3.53
5	C1-S2-C3-C4 -38°; C7-C8-C9-O10 5°; S2 on C3 equatorial; C9 on C8 axial	7.41

## COc1cnccc1[C@H](Br)Nc1cccc2ccccc12

conformer	shape	ΔE (kJ/mol)
1	C1-O2-C3-C4 6°; C7-C8-C9-Br10 -96°; C8-C9-N11-C12 -169°; C9-N11-C12-C13 3°	0.00
2	C1-O2-C3-C4 5°; C7-C8-C9-Br10 -102°; C8-C9-N11-C12 -170°; C9-N11-C12-C13 -108°	6.73
3	C1-O2-C3-C4 0°; C7-C8-C9-Br10 53°; C8-C9-N11-C12 -169°; C9-N11-C12-C13 1°	7.80
4	C1-O2-C3-C4 -1°; C7-C8-C9-Br10 97°; C8-C9-N11-C12 -81°; C9-N11-C12-C13 12°	19.99

## O/N=C(\CCl)CC(F)F

conformer	shape	ΔE (kJ/mol)
1	H10-O1-N2-C3 178°; N2-C3-C4-Cl5 -108°; N2-C3-C6-C7 -93°; C3-C6-C7-F8 -61°	0.00
2	H10-O1-N2-C3 178°; N2-C3-C4-Cl5 -137°; N2-C3-C6-C7 -126°; C3-C6-C7-F8 57°	2.74
3	H10-O1-N2-C3 179°; N2-C3-C4-Cl5 -120°; N2-C3-C6-C7 -111°; C3-C6-C7-F8 54°	2.87
4	H10-O1-N2-C3 180°; N2-C3-C4-Cl5 82°; N2-C3-C6-C7 -121°; C3-C6-C7-F8 -71°	4.59
5	H10-O1-N2-C3 -180°; N2-C3-C4-Cl5 -80°; N2-C3-C6-C7 119°; C3-C6-C7-F8 -53°	11.38

## CN(C)[C@]1([Si](C)(C)C)c2conc2[C@@H]1Cc1nnon1

conformer	shape	ΔE (kJ/mol)
1	C1-N2-C4-Si5 -34°; N2-C4-Si5-C6 66°; C13-C14-C15-C16 -172°; C14-C15-C16-N17 145°	0.00
2	C1-N2-C4-Si5 -38°; N2-C4-Si5-C6 -174°; C13-C14-C15-C16 -176°; C14-C15-C16-N17 -43°	0.20
3	C1-N2-C4-Si5 -44°; N2-C4-Si5-C6 -172°; C13-C14-C15-C16 68°; C14-C15-C16-N17 59°	4.03
4	C1-N2-C4-Si5 -46°; N2-C4-Si5-C6 -172°; C13-C14-C15-C16 -58°; C14-C15-C16-N17 49°	6.67
5	C1-N2-C4-Si5 152°; N2-C4-Si5-C6 57°; C13-C14-C15-C16 -162°; C14-C15-C16-N17 -41°	6.78

## COC(=O)C[C@](O)(C#N)[C@H]1CO1

conformer	shape	ΔE (kJ/mol)
1	C1-O2-C3-O4 -1°; O2-C3-C5-C6 154°; C3-C5-C6-O7 58°; C5-C6-O7-H18 -48°; C5-C6-C10-C11 -132°; hydrogen bond O7-H···O4 1.91 Å	0.00
2	C1-O2-C3-O4 -3°; O2-C3-C5-C6 -122°; C3-C5-C6-O7 -57°; C5-C6-O7-H18 35°; C5-C6-C10-C11 -140°; hydrogen bond O7-H···O4 1.90 Å	3.24
3	C1-O2-C3-O4 -1°; O2-C3-C5-C6 153°; C3-C5-C6-O7 59°; C5-C6-O7-H18 -51°; C5-C6-C10-C11 88°; hydrogen bond O7-H···O4 1.95 Å	6.51
4	C1-O2-C3-O4 0°; O2-C3-C5-C6 151°; C3-C5-C6-O7 62°; C5-C6-O7-H18 -53°; C5-C6-C10-C11 -26°; hydrogen bond O7-H···O4 1.97 Å	6.53